Tautomeric equilibria, calculated (isolated molecules, 298.15 K, machine-learned potential, ±2 kJ/mol):

tautomer A: tautomer B, ΔH (A to B) (kJ/mol), ΔG (A to B) (kJ/mol), B at equilibrium (%)
C=Cc1ccncc1OC(C)=O: C=Cc1ccncc1OC(=C)O, 101.2, 103.1, <1
C=Cc1cnccc1C(N)=O: C=Cc1cnccc1C(=N)O, 51.5, 52.2, <1
CC(=O)Nc1ccncc1C(=O)O: C=C(O)N=C1C=CN=CC1C(=O)O, 235.7, 237.7, <1
CC(=O)Nc1ccncc1C(=O)O: CC(=O)N=c1cc[nH]cc1C(=O)O, 55.4, 57.6, <1
CC(=O)Nc1ccncc1C(=O)O: C=C(O)Nc1ccncc1C(=O)O, 100.9, 103.7, <1
CC(=O)Nc1ccncc1C(=O)O: C=C(O)N=c1cc[nH]cc1C(=O)O, 136.0, 139.8, <1
CC(=O)Nc1ccncc1C(C)=O: C=C(O)Nc1ccncc1C(=C)O, 166.2, 169.1, <1
CC(=O)Nc1ccncc1C(C)=O: C=C(O)N=C1C=CN=CC1C(=C)O, 278.6, 281.4, <1
CC(=O)Nc1ccncc1C(C)=O: C=C(O)N=C1C=CN=CC1C(C)=O, 237.9, 239.0, <1
CC(=O)Nc1ccncc1C(C)C: C=C(O)N=c1cc[nH]cc1C(C)C, 132.9, 136.0, <1
CC(=O)Nc1ccncc1C(C)C: C=C(O)Nc1ccncc1C(C)C, 97.1, 99.5, <1
CC(=O)Nc1ccncc1C(C)C: CC(=O)N=c1cc[nH]cc1C(C)C, 58.0, 58.5, <1
CC(=O)Nc1ccncc1C(C)C: CC(O)=Nc1ccncc1C(C)C, 37.6, 39.0, <1
CC(=O)Nc1ccncc1C(F)(F)F: CC(O)=Nc1ccncc1C(F)(F)F, 37.8, 39.5, <1
CC(=O)Nc1ccncc1C(F)(F)F: C=C(O)N=c1cc[nH]cc1C(F)(F)F, 134.8, 137.8, <1
CC(=O)Nc1ccncc1C(F)(F)F: CC(=O)N=c1cc[nH]cc1C(F)(F)F, 62.4, 62.7, <1
CC(=O)Nc1ccncc1C(F)(F)F: C=C(O)Nc1ccncc1C(F)(F)F, 88.3, 91.0, <1
CC(=O)Nc1ccncc1C1CC1: C=C(O)N=c1cc[nH]cc1C1CC1, 146.1, 148.5, <1
CC(=O)Nc1ccncc1C1CC1: C=C(O)Nc1ccncc1C1CC1, 98.2, 101.1, <1
CC(=O)Nc1ccncc1C1CC1: CC(=O)N=c1cc[nH]cc1C1CC1, 72.7, 72.4, <1
CC(=O)Nc1ccncc1C1CC1: CC(O)=Nc1ccncc1C1CC1, 45.2, 46.4, <1
CC(=O)Nc1ccncc1C=O: C=C(O)Nc1ccncc1C=O, 102.9, 105.7, <1
CC(=O)Nc1ccncc1C=O: C=C(O)N=c1cc[nH]cc1C=O, 161.0, 161.1, <1
CC(=O)Nc1ccncc1C=O: C=C(O)N=C1C=CN=CC1C=O, 247.4, 245.7, <1